Calculated electron affinities of radicals (gas phase, 298.15 K, from a machine-learned potential, ±1.8 kJ/mol)

{"radical": "[CH2]C(=O)SC[SiH3]", "anion": "[CH2-]C(=O)SC[SiH3]", "electron_affinity_kj_per_mol": 220}
{"radical": "[CH2]C(=O)SCS", "anion": "[CH2-]C(=O)SCS", "electron_affinity_kj_per_mol": 231}
{"radical": "CC(=O)SC[S]", "anion": "CC(=O)SC[S-]", "electron_affinity_kj_per_mol": 244}
{"radical": "[CH2]C(=O)SC[N+](=O)[O-]", "anion": "[CH2-]C(=O)SC[N+](=O)[O-]", "electron_affinity_kj_per_mol": 267}